## Calculated geometry and vibrations of COCN(CC=O)c1nnc(O[C@H]2CC[C@H]3CCCC[C@H]3CC2)[nH]1, C17H28N4O3 (isolated molecules, Å, at the energy minimum)

Frequencies (harmonic, cm-1): 14, 22, 28, 53, 59, 63, 90, 101, 118, 132, 142, 155, 161, 177, 190, 193, 230, 236, 285, 310, 322, 341, 346, 361, 367, 401, 408, 436, 444, 470, 501, 519, 539, 545, 560, 596, 628, 637, 694, 724, 727, 751, 769, 806, 821, 833, 849, 862, 884, 889, 898, 931, 935, 946, 979, 985, 994, 1002, 1013, 1030, 1053, 1057, 1062, 1075, 1076, 1089, 1099, 1110, 1120, 1135, 1139, 1156, 1169, 1176, 1185, 1205, 1215, 1223, 1236, 1244, 1261, 1278, 1280, 1291, 1296, 1324, 1332, 1335, 1345, 1346, 1361, 1368, 1370, 1379, 1387, 1388, 1388, 1395, 1399, 1404, 1414, 1415, 1421, 1423, 1443, 1465, 1474, 1482, 1488, 1490, 1493, 1496, 1497, 1500, 1509, 1510, 1522, 1528, 1531, 1616, 1642, 1790, 2937, 2981, 3010, 3011, 3016, 3016, 3024, 3027, 3029, 3035, 3036, 3036, 3040, 3057, 3061, 3065, 3072, 3075, 3077, 3078, 3084, 3089, 3094, 3106, 3109, 3114, 3153, 3640
Zero-point energy: 1193 kJ/mol
Entropy at 298.15 K (vibrations below 60 cm^-1 counted as 60): 668.6 J/(mol K)
Rotational constants (GHz): 0.599, 0.087, 0.080

52
COCN(CC=O)c1nnc(O[C@H]2CC[C@H]3CCCC[C@H]3CC2)[nH]1 C17H28N4O3
C -3.34 5.10 -0.03
N 2.41 -4.40 -0.47
H 0.85 1.14 -0.34
C -1.14 3.18 -0.62
H 2.27 -6.28 0.37
O 0.22 -5.55 -1.78
O 2.52 -4.85 1.84
H 4.16 -6.11 1.79
C 1.88 -3.13 -0.49
H -3.40 5.32 -2.18
C 1.97 -5.25 0.61
H -1.20 -0.28 -0.56
H -0.77 3.34 2.81
C -0.94 2.75 1.91
H 1.30 -5.72 -3.47
H -3.48 3.18 0.93
H -1.49 3.81 -2.66
C -3.11 4.57 -1.45
H -2.79 6.03 0.10
H -2.79 1.79 -0.90
N 1.66 -2.40 -1.55
H 1.69 -2.77 1.59
C 0.33 1.96 1.61
O 0.73 -0.33 1.08
C 1.25 -5.45 -2.40
H 0.63 1.43 2.52
H 3.01 -4.27 -2.45
C 0.21 0.90 0.50
H 3.21 -5.86 -1.72
H -1.41 1.54 -1.94
H 1.14 2.64 1.37
C -1.70 1.78 -0.92
H 4.24 -4.72 2.89
C -1.40 3.70 0.80
H -1.04 5.11 -1.56
C 3.92 -5.05 1.91
H -4.40 5.33 0.12
H -3.00 4.47 2.01
H 0.89 -5.22 0.75
H -0.06 3.12 -0.75
H -3.75 3.70 -1.62
C -1.20 0.65 0.00
C 1.13 -1.24 0.20
C -1.65 4.20 -1.65
H -1.86 0.51 0.86
H 4.44 -4.48 1.14
H -0.81 4.62 0.88
H -1.75 2.06 2.15
C 2.55 -5.00 -1.78
C -2.87 4.08 1.00
N 1.55 -2.46 0.65
N 1.18 -1.16 -1.10